Heats of reaction, calculated (isolated molecules, 298.15 K, machine-learned potential, ±3 kJ/mol)

reaction	reaction enthalpy (kJ/mol)	Gibbs energy of reaction (kJ/mol)
Cc1cncc(Cl)c1 + ClCl ⇌ Cc1cc(Cl)cnc1Cl + Cl	-130	-125
Cc1cncc(Cl)c1 + O[N+](=O)[O-] ⇌ Cc1cc(Cl)cnc1[N+](=O)[O-] + O	-112	-104
Cc1cncc(N)c1 + ClCl ⇌ Cc1cncc(N)c1Cl + Cl	-132	-126
Cc1cncc(N)c1 + ClCl ⇌ Cc1cnc(Cl)c(N)c1 + Cl	-136	-133
Cc1cncc(S)c1 + O[N+](=O)[O-] ⇌ Cc1cnc([N+](=O)[O-])c(S)c1 + O	-113	-106
Cc1cncc(S)c1 + ClCl ⇌ Sc1cncc(CCl)c1 + Cl	-110	-106
Fc1cncc(Br)c1 + Cl ⇌ Fc1cncc(Cl)c1 + Br	5	5
Fc1cncc(Br)c1 + ClCl ⇌ Fc1cnc(Cl)c(Br)c1 + Cl	-116	-114
Fc1cncc(Cl)c1 + ClCl ⇌ Fc1cnc(Cl)c(Cl)c1 + Cl	-117	-114
Fc1cncc(Cl)c1 + ClCl ⇌ Fc1cc(Cl)cnc1Cl + Cl	-117	-115
N#Cc1cncc(N)c1 + C ⇌ C#N + Cc1cncc(N)c1	33	29
N#Cc1cncc(N)c1 + ClCl ⇌ N#Cc1cncc(N)c1Cl + Cl	-119	-116